Bond dissociation enthalpy by substituent (calculated, gas phase, 298.15 K, ±3 kJ/mol):

substituent: molecule, product, bond dissociation enthalpy (kJ/mol)
- formyl: NC(C=O)C(=O)OCCc1ccccc1, N[C](C=O)C(=O)OCCc1ccccc1 + [H], 288.8
- acetyl: CC(=O)C(N)C(=O)OCCc1ccccc1, CC(=O)[C](N)C(=O)OCCc1ccccc1 + [H], 299.2
- methylsulfonyl: CS(=O)(=O)C(N)C(=O)OCCc1ccccc1, CS(=O)(=O)[C](N)C(=O)OCCc1ccccc1 + [H], 333.1
- hydroxymethyl: NC(CO)C(=O)OCCc1ccccc1, N[C](CO)C(=O)OCCc1ccccc1 + [H], 341.6
- bromo: NC(Br)C(=O)OCCc1ccccc1, N[C](Br)C(=O)OCCc1ccccc1 + [H], 368.0